Calculated positions (Å), relaxed molecules. Atoms in the order of the SMILES, hydrogens last

**CC(C)(C)[C@H]1C=C1C(F)F**

Double bond: C6=C7

Angles: C1–C2–C3 110°, C1–C2–C4 110°, C1–C2–C5 108°, C3–C2–C4 110°, C3–C2–C5 111°, C4–C2–C5 108°, C2–C5–C6 123°, C2–C5–C7 123°, C6–C5–C7 51°, C5–C6–C7 64°, C5–C7–C6 65°, C5–C7–C8 146°, C6–C7–C8 149°, C7–C8–F9 110°, C7–C8–F10 110°, F9–C8–F10 107°

Positions:
C1 -0.853 1.465 0.773
C2 0.197 0.354 0.775
C3 -0.432 -0.943 1.265
C4 1.355 0.744 1.693
C5 0.742 0.210 -0.640
C6 1.222 -1.104 -1.204
C7 0.097 -0.664 -1.674
C8 -1.043 -0.844 -2.588
F9 -2.202 -0.917 -1.880
F10 -1.152 0.229 -3.412
H11 -1.230 1.640 1.782
H12 -1.694 1.198 0.134
H13 -0.429 2.400 0.405
H14 -1.267 -1.244 0.632
H15 0.294 -1.757 1.276
H16 -0.806 -0.812 2.281
H17 2.113 -0.041 1.716
H18 1.831 1.664 1.350
H19 1.003 0.906 2.713
H20 1.236 1.115 -0.992
H21 1.986 -1.859 -1.202
H22 -0.965 -1.740 -3.203

**O=C(O)C/C=C\[C@H](O)[SiH3]**

Double bonds: O1=C2, C5=C6

Angles: O1–C2–O3 122°, O1–C2–C4 125°, O3–C2–C4 113°, C2–C4–C5 110°, C4–C5–C6 127°, C5–C6–C7 130°, C6–C7–O8 116°, C6–C7–Si9 110°, O8–C7–Si9 105°

Positions:
O1 1.782 -0.397 -1.814
C2 0.863 0.265 -2.237
O3 0.920 0.883 -3.426
C4 -0.437 0.499 -1.511
C5 -0.202 1.314 -0.263
C6 0.126 0.856 0.949
C7 0.315 -0.551 1.422
O8 0.467 -1.534 0.410
Si9 -1.198 -1.090 2.428
H10 1.787 0.679 -3.802
H11 -1.125 1.018 -2.174
H12 -0.841 -0.478 -1.260
H13 -0.281 2.386 -0.386
H14 0.262 1.597 1.730
H15 1.182 -0.553 2.097
H16 1.144 -1.236 -0.217
H17 -0.960 -2.412 3.037
H18 -1.445 -0.097 3.494
H19 -2.362 -1.146 1.526

**O=C(CCCl)[C@H](O)CCl**

Double bond: O1=C2

Angles: O1–C2–C3 122°, O1–C2–C6 119°, C3–C2–C6 118°, C2–C3–C4 112°, C3–C4–Cl5 110°, C2–C6–O7 111°, C2–C6–C8 112°, O7–C6–C8 111°, C6–C8–Cl9 112°

Positions:
O1 -1.098 1.177 0.874
C2 -0.458 0.338 0.284
C3 0.450 0.677 -0.874
C4 0.002 1.919 -1.609
Cl5 -1.482 1.583 -2.544
C6 -0.551 -1.114 0.726
O7 -1.355 -1.229 1.858
C8 0.815 -1.727 0.977
Cl9 1.780 -0.737 2.104
H10 0.528 -0.168 -1.558
H11 1.443 0.842 -0.445
H12 -0.238 2.715 -0.912
H13 0.752 2.253 -2.317
H14 -0.997 -1.669 -0.112
H15 -1.667 -0.334 2.055
H16 0.688 -2.703 1.435
H17 1.387 -1.823 0.058

**O=C[C@H](/C=C/C(F)(F)F)c1cccs1**

Double bonds: O1=C2, C4=C5
Aromatic bonds: C10:C11, C10:S14, C11:C12, C12:C13, C13:S14

Angles: O1–C2–C3 124°, C2–C3–C4 111°, C2–C3–C10 108°, C4–C3–C10 115°, C3–C4–C5 124°, C4–C5–C6 123°, C5–C6–F7 113°, C5–C6–F8 111°, C5–C6–F9 111°, F7–C6–F8 107°, F7–C6–F9 107°, F8–C6–F9 107°, C3–C10–C11 127°, C3–C10–S14 122°, C11–C10–S14 111°, C10–C11–C12 113°, C11–C12–C13 112°, C12–C13–S14 112°, C10–S14–C13 92°

Positions:
O1 2.943 -0.165 -1.073
C2 2.404 0.601 -0.318
C3 1.223 0.237 0.571
C4 0.881 -1.221 0.455
C5 -0.346 -1.690 0.261
C6 -0.641 -3.147 0.171
F7 0.442 -3.913 0.312
F8 -1.517 -3.519 1.116
F9 -1.196 -3.454 -1.010
C10 0.097 1.182 0.271
C11 -0.402 1.512 -0.962
C12 -1.498 2.414 -0.887
C13 -1.809 2.749 0.400
S14 -0.773 1.976 1.518
H15 2.734 1.650 -0.227
H16 1.570 0.427 1.595
H17 1.712 -1.909 0.539
H18 -1.207 -1.046 0.150
H19 -0.003 1.114 -1.883
H20 -2.028 2.794 -1.747
H21 -2.586 3.409 0.747

**NCCC#CCc1ccccc1**

Triple bond: C4#C5
Aromatic bonds: C7:C8, C7:C12, C8:C9, C9:C10, C10:C11, C11:C12

Angles: N1–C2–C3 115°, C2–C3–C4 111°, C3–C4–C5 176°, C4–C5–C6 178°, C5–C6–C7 111°, C6–C7–C8 121°, C6–C7–C12 120°, C8–C7–C12 119°, C7–C8–C9 120°, C8–C9–C10 120°, C9–C10–C11 120°, C10–C11–C12 120°, C7–C12–C11 121°

Positions:
N1 1.846 -2.109 0.969
C2 1.918 -2.852 -0.279
C3 0.574 -3.087 -0.983
C4 -0.092 -1.822 -1.286
C5 -0.586 -0.737 -1.480
C6 -1.175 0.592 -1.659
C7 -0.962 1.453 -0.433
C8 -1.946 1.547 0.548
C9 -1.731 2.307 1.693
C10 -0.527 2.980 1.868
C11 0.460 2.891 0.892
C12 0.242 2.131 -0.252
H13 1.390 -1.218 0.809
H14 1.274 -2.607 1.638
H15 2.579 -2.311 -0.957
H16 2.382 -3.818 -0.078
H17 0.733 -3.652 -1.903
H18 -0.071 -3.691 -0.343
H19 -0.729 1.073 -2.529
H20 -2.242 0.493 -1.860
H21 -2.882 1.021 0.416
H22 -2.503 2.373 2.446
H23 -0.360 3.571 2.756
H24 1.397 3.414 1.018
H25 1.012 2.060 -1.009

**C[S@](=O)c1ccc(C(=O)O)[nH]1**

Double bonds: S2=O3, C8=O9
Aromatic bonds: C4:C5, C4:N11, C5:C6, C6:C7, C7:N11

Angles: C1–S2–O3 107°, C1–S2–C4 97°, O3–S2–C4 104°, S2–C4–C5 134°, S2–C4–N11 117°, C5–C4–N11 109°, C4–C5–C6 106°, C5–C6–C7 107°, C6–C7–C8 132°, C6–C7–N11 108°, C8–C7–N11 119°, C7–C8–O9 124°, C7–C8–O10 112°, O9–C8–O10 123°, C4–N11–C7 109°

Positions:
C1 -0.620 3.038 0.340
S2 -1.514 1.684 1.114
O3 -0.894 1.470 2.445
C4 -0.841 0.392 0.105
C5 -1.070 -0.029 -1.193
C6 -0.230 -1.143 -1.405
C7 0.465 -1.363 -0.229
C8 1.447 -2.364 0.160
O9 1.970 -2.415 1.247
O10 1.715 -3.235 -0.831
N11 0.079 -0.416 0.677
H12 -0.920 3.105 -0.704
H13 -0.895 3.944 0.874
H14 0.446 2.840 0.431
H15 -1.757 0.411 -1.893
H16 -0.137 -1.732 -2.300
H17 2.367 -3.851 -0.474
H18 0.391 -0.333 1.634